Calculated geometry of O=C(c1ccnc2ccccc12)[C@@H](c1csnn1)[C@@H]1CNCOC1, C17H16N4O2S (gas phase, Å, at the energy minimum)

Rotational constants (GHz): 0.377, 0.150, 0.132

40
C17H16N4O2S
O -0.315 0.590 1.839
C -0.184 -0.265 0.992
C -1.342 -1.112 0.553
C -1.160 -2.452 0.317
C -2.264 -3.250 -0.051
N -3.478 -2.785 -0.224
C -3.675 -1.449 -0.028
C -4.981 -0.951 -0.252
C -5.252 0.381 -0.089
C -4.229 1.269 0.309
C -2.957 0.814 0.544
C -2.645 -0.560 0.380
C 1.167 -0.537 0.329
C 1.017 -0.608 -1.163
C 0.285 0.221 -1.977
S 0.454 -0.317 -3.562
N 1.459 -1.587 -3.120
N 1.653 -1.608 -1.848
C 2.248 0.436 0.816
C 2.093 1.869 0.303
N 3.200 2.719 0.730
C 4.461 2.118 0.400
O 4.638 0.811 0.930
C 3.640 -0.062 0.435
H -0.188 -2.916 0.413
H -2.125 -4.312 -0.212
H -5.739 -1.658 -0.558
H -6.250 0.758 -0.265
H -4.453 2.319 0.437
H -2.190 1.497 0.875
H 1.467 -1.544 0.640
H -0.318 1.069 -1.696
H 2.187 0.463 1.906
H 2.092 1.868 -0.791
H 1.156 2.307 0.641
H 3.152 2.867 1.730
H 5.274 2.716 0.800
H 4.537 2.070 -0.692
H 3.838 -1.043 0.863
H 3.726 -0.144 -0.657